Heats of reaction, computed (isolated molecules, 298.15 K, from a machine-learned potential, ±3 kJ/mol)

reaction	type	reaction enthalpy (kJ/mol)	Gibbs energy of reaction (kJ/mol)
C#CC=C=CC + Br -> C#CC(Br)C=CC	addition of hydrogen bromide to the C=C bond	-102	-56
C#CC=C=CC + C=CC=C -> C#CC1CC=CCC1=CC	Diels-Alder reaction with 1,3-butadiene	-209	-147
C#CC=C=CCS(C)=O + BrBr -> C#CC(Br)C(Br)=CCS(C)=O	addition of bromine to the C=C bond	-144	-94
C#CC=C=CCS(C)=O + Br -> C#CC=CC(Br)CS(C)=O	addition of hydrogen bromide to the C=C bond	-117	-69
C#CCC=C=CC=O + C=CC=C -> C#CCC=C1CC=CCC1C=O	Diels-Alder reaction with 1,3-butadiene	-201	-139
C#CCC=C=CC=O + BrBr -> C#CCC(Br)C(Br)=CC=O	addition of bromine to the C=C bond	-154	-103
C#CCC=C=CCC=O + [H][H] -> C#CCCC=CCC=O	hydrogenation of the C=C bond	-172	-135
C#CCC=C=CCC=O + C -> C#CCC=C=CCC + C=O	exchange of groups with methane	40	35
C#CCC=C=CCCC#N + O -> C#CCCC(O)=CCCC#N	addition of water to the C=C bond	-113	-63
C#CCC=C=CCCC#N + Br -> C#CCCC(Br)=CCCC#N	addition of hydrogen bromide to the C=C bond	-119	-72
C#CCC=C=CCP(C)C + Cl -> C#CCC=CC(Cl)CP(C)C	addition of hydrogen chloride to the C=C bond	-110	-63
C#CCC=C=CCP(C)C + O -> C#CCC(O)C=CCP(C)C	addition of water to the C=C bond	-93	-43
C#CCC=C=Cc1ccc(OC)cc1 + ClCl -> C#CCC=C=Cc1ccc(OCCl)cc1 + Cl	chlorination of a saturated carbon	-126	-122
C#CCC=C=Cc1ccc(OC)cc1 + O -> C#CCC=CC(O)c1ccc(OC)cc1	addition of water to the C=C bond	-75	-27
C#CCCC=C=C + BrBr -> C#CCCC=C(Br)CBr	addition of bromine to the C=C bond	-160	-111
C#CCCC=C=C + O -> C#CCCC=CCO	addition of water to the C=C bond	-78	-31
C#CCCC=C=CCC(C)=O + BrBr -> C#CCCC(Br)C(Br)=CCC(C)=O	addition of bromine to the C=C bond	-169	-121
C#CCCC=C=CCC(C)=O + Cl -> C#CCCC(Cl)C=CCC(C)=O	addition of hydrogen chloride to the C=C bond	-108	-62
C(=CCc1cccs1)=Cc1ccccc1 + ClCl -> Clc1ccccc1C=C=CCc1cccs1 + Cl	chlorination of the aromatic ring	-119	-116
C(=CCc1cccs1)=Cc1ccccc1 + Cl -> ClC(C=Cc1ccccc1)Cc1cccs1	addition of hydrogen chloride to the C=C bond	-107	-62
C=C(C)C=C=CC + ClCl -> C=C(C=C=CC)CCl + Cl	chlorination of a saturated carbon	-114	-111
C=C(C)C=C=CC + Cl -> C=C(C)C(Cl)C=CC	addition of hydrogen chloride to the C=C bond	-90	-45
C=C(C)C=C=CCCOC + [H][H] -> COCCC=C=CC(C)C	hydrogenation of the C=C bond	-104	-67
C=C(C)C=C=CCCOC + C=C -> COCCC=C1C=C(C)CCC1	Diels-Alder reaction with ethylene	-232	-172